**Reaction enthalpies from bond strengths (computed, isolated molecules, 298.15 K, bond dissociation enthalpies in kcal/mol, machine-learned potential, ±0.5 kcal/mol)**

NCCC(=O)OO + C → CCN + CC(=O)OO; broken C-C in NCCC(=O)OO 80.1, C-H in C 104.7; formed C-C in CCN 82.5, C-H in CC(=O)OO 99.0; ΔH 184.8 - 181.5 = 3.3 kcal/mol